Reaction energies, calculated (gas phase, 298.15 K, ±3 kJ/mol)

{"reaction": "OC1CCC(F)CC1 ⇌ FC1CC=CCC1 + water (O)", "type": "loss of water", "reaction_enthalpy_kj_per_mol": 45, "gibbs_energy_of_reaction_kj_per_mol": -4}
{"reaction": "OC1CCC(F)CC1 ⇌ O=C1CCC(F)CC1 + hydrogen ([H][H])", "type": "loss of hydrogen from the alcohol", "reaction_enthalpy_kj_per_mol": 64, "gibbs_energy_of_reaction_kj_per_mol": 26}
{"reaction": "OC1CCC(c2ccccc2)CC1 + chlorine (ClCl) ⇌ OC1CCC(Cl)(c2ccccc2)CC1 + hydrogen chloride (Cl)", "type": "chlorination of a saturated carbon", "reaction_enthalpy_kj_per_mol": -130, "gibbs_energy_of_reaction_kj_per_mol": -125}
{"reaction": "OC1CCC(c2ccccc2)CC1 + nitric acid (O[N+](=O)[O-]) ⇌ O=[N+]([O-])c1cccc(C2CCC(O)CC2)c1 + water (O)", "type": "nitration of the aromatic ring with nitric acid", "reaction_enthalpy_kj_per_mol": -130, "gibbs_energy_of_reaction_kj_per_mol": -122}
{"reaction": "OCC1CCC(C(F)(F)F)CC1 + chlorine (ClCl) ⇌ OCC1CCC(Cl)(C(F)(F)F)CC1 + hydrogen chloride (Cl)", "type": "chlorination of a saturated carbon", "reaction_enthalpy_kj_per_mol": -118, "gibbs_energy_of_reaction_kj_per_mol": -113}
{"reaction": "OCC1CCC(C(F)(F)F)CC1 + methane (C) ⇌ CC1CCC(C(F)(F)F)CC1 + methanol (CO)", "type": "exchange of groups with methane", "reaction_enthalpy_kj_per_mol": 22, "gibbs_energy_of_reaction_kj_per_mol": 14}
{"reaction": "OCC1CCC(O)CC1 ⇌ OCC1CC=CCC1 + water (O)", "type": "loss of water", "reaction_enthalpy_kj_per_mol": 44, "gibbs_energy_of_reaction_kj_per_mol": -4}
{"reaction": "OCC1CCC(O)CC1 + chlorine (ClCl) ⇌ OCC1CCC(O)C(Cl)C1 + hydrogen chloride (Cl)", "type": "chlorination of a saturated carbon", "reaction_enthalpy_kj_per_mol": -135, "gibbs_energy_of_reaction_kj_per_mol": -131}
{"reaction": "SC1CCC(Cc2ccccc2)CC1 + chlorine (ClCl) ⇌ SC1CCC(Cc2ccccc2)C(Cl)C1 + hydrogen chloride (Cl)", "type": "chlorination of a saturated carbon", "reaction_enthalpy_kj_per_mol": -136, "gibbs_energy_of_reaction_kj_per_mol": -131}
{"reaction": "SC1CCC(Cc2ccccc2)CC1 + chlorine (ClCl) ⇌ SC1(Cl)CCC(Cc2ccccc2)CC1 + hydrogen chloride (Cl)", "type": "chlorination of a saturated carbon", "reaction_enthalpy_kj_per_mol": -128, "gibbs_energy_of_reaction_kj_per_mol": -123}